Computed bonds broken and formed (gas phase, 298.15 K, bond dissociation enthalpies in kJ/mol, ±1.9 kJ/mol):

CCc1cocc1SC + F (hydrogen fluoride) -> CF (fluoromethane) + CCc1cocc1S
Broken: C-S in CCc1cocc1SC 267, F-H in F (hydrogen fluoride) 570
Formed: C-F in CF (fluoromethane) 461, S-H in CCc1cocc1S 317
ΔH = 837 - 778 = 59 kJ/mol

CP(C)CCN + N (ammonia) -> CP(C)CC(N)N + [H][H] (hydrogen)
Broken: C-H in CP(C)CCN 378, N-H in N (ammonia) 449
Formed: C-N in CP(C)CC(N)N 341, H-H in [H][H] (hydrogen) 435
ΔH = 827 - 776 = 51 kJ/mol

CB(C)CCF + BrBr (bromine) -> FCBr + CB(C)CBr
Broken: C-C in CB(C)CCF 357, Br-Br in BrBr (bromine) 192
Formed: C-Br in FCBr 292, C-Br in CB(C)CBr 274
ΔH = 549 - 566 = -17 kJ/mol